**Bond strengths of C#CCC(CBr)=NC (calculated, isolated molecules, 298.15 K, ±1.9 kJ/mol)**

bond	radicals formed	bond dissociation enthalpy (kJ/mol)
C-C	[C]#C + [CH2]C(CBr)=NC	477
C-C	C#C[CH2] + CN=[C]CBr	322
C-C	C#CC[C]=NC + [CH2]Br	366
C-Br	C#CCC([CH2])=NC + [Br]	249
C-N	C#CCC(=[N])CBr + [CH3]	308
C-H	[C]#CCC(CBr)=NC + [H]	559
C-H	C#C[CH]C(CBr)=NC + [H]	342
C-H	C#CCC([CH]Br)=NC + [H]	376
C-H	C#CCC(CBr)=N[CH2] + [H]	362